# Bond lengths and angles, calculated (isolated molecules, atoms numbered as in the SMILES, hydrogens last)

## CN(C)c1cnc(CN)nc1

bond	length (Å)
C1-N2	1.450
N2-C3	1.450
N2-C4	1.387
C4:C5	1.402
C5:N6	1.330
N6:C7	1.334
C7-C8	1.511
C8-N9	1.454
C7:N10	1.333
N10:C11	1.330
C11:C4	1.402

angle	value (degrees)
C1-N2-C3	115.3
C1-N2-C4	116.9
C3-N2-C4	116.8
N2-C4-C5	122.8
N2-C4-C11	122.8
C5-C4-C11	114.4
C4-C5-N6	123.0
C5-N6-C7	117.3
N6-C7-C8	117.6
N6-C7-N10	124.8
C8-C7-N10	117.6
C7-C8-N9	115.7
C7-N10-C11	117.5
N10-C11-C4	122.9

## NCc1nnoc1C(=O)OC(=O)Oc1c[nH]cn1

bond	length (Å)
N1-C2	1.455
C2-C3	1.498
C3:N4	1.379
N4:N5	1.259
N5:O6	1.414
O6:C7	1.336
C7-C8	1.466
C8=O9	1.196
C8-O10	1.361
O10-C11	1.379
C11=O12	1.188
C11-O13	1.324
O13-C14	1.379
C14:C15	1.368
C15:N16	1.377
N16:C17	1.354
C17:N18	1.313
C7:C3	1.360
N18:C14	1.355

angle	value (degrees)
N1-C2-C3	115.5
C2-C3-N4	122.9
C2-C3-C7	131.7
N4-C3-C7	105.4
C3-N4-N5	110.9
N4-N5-O6	108.6
N5-O6-C7	105.6
O6-C7-C8	121.5
O6-C7-C3	109.5
C8-C7-C3	129.0
C7-C8-O9	123.1
C7-C8-O10	111.6
O9-C8-O10	125.3
C8-O10-C11	117.0

## CN(/C=C/S)CC(F)(F)F

bond	length (Å)
C1-N2	1.447
N2-C3	1.378
C3=C4	1.344
C4-S5	1.762
N2-C6	1.434
C6-C7	1.519
C7-F8	1.338
C7-F9	1.338
C7-F10	1.334

angle	value (degrees)
C1-N2-C3	118.5
C1-N2-C6	118.5
C3-N2-C6	118.0
N2-C3-C4	126.1
C3-C4-S5	119.5
N2-C6-C7	114.5
C6-C7-F8	111.8
C6-C7-F9	110.3
C6-C7-F10	111.8
F8-C7-F9	107.5
F8-C7-F10	107.3
F9-C7-F10	107.8

## CN(/C=C\S)CC(F)(F)F

bond	length (Å)
C1-N2	1.458
N2-C3	1.415
C3=C4	1.338
C4-S5	1.748
N2-C6	1.452
C6-C7	1.513
C7-F8	1.340
C7-F9	1.338
C7-F10	1.335

angle	value (degrees)
C1-N2-C3	111.6
C1-N2-C6	113.4
C3-N2-C6	112.7
N2-C3-C4	124.5
C3-C4-S5	126.4
N2-C6-C7	113.4
C6-C7-F8	113.1
C6-C7-F9	109.4
C6-C7-F10	112.5
F8-C7-F9	107.0
F8-C7-F10	107.0
F9-C7-F10	107.5